Conformers, calculated (isolated molecules, atoms numbered as in the SMILES, hydrogens last, machine-learned potential, ±0.1 kcal/mol)

C=C[C@@]1(B(O)O)CNCC[C@@H]1CC(=O)c1ccnc2ccccc12:

conformer,shape,ΔE (kcal/mol)
1,C1-C2-C3-B4 -109°; C2-C3-B4-O5 94°; C3-B4-O5-H28 -176°; C3-B4-O6-H29 -9°; C10-C11-C12-C13 123°; C2 on C3 axial; B4 on C3 equatorial; C12 on C11 axial; hydrogen bond O6-H···O14 1.94 Å,0.00
2,C1-C2-C3-B4 139°; C2-C3-B4-O5 -104°; C3-B4-O5-H28 178°; C3-B4-O6-H29 2°; C10-C11-C12-C13 84°; C2 on C3 equatorial; B4 on C3 axial; C12 on C11 equatorial,0.71
3,C1-C2-C3-B4 140°; C2-C3-B4-O5 -120°; C3-B4-O5-H28 -179°; C3-B4-O6-H29 179°; C10-C11-C12-C13 79°; C2 on C3 equatorial; B4 on C3 axial; C12 on C11 equatorial,0.99
4,C1-C2-C3-B4 65°; C2-C3-B4-O5 93°; C3-B4-O5-H28 -175°; C3-B4-O6-H29 174°; C10-C11-C12-C13 59°; C2 on C3 axial; B4 on C3 equatorial; C12 on C11 axial,4.93

C=C[C@@]1(B(O)O)CNCC[C@H]1CC(=O)c1ccnc2ccccc12:

conformer,shape,ΔE (kcal/mol)
1,C1-C2-C3-B4 -108°; C2-C3-B4-O5 103°; C3-B4-O5-H28 -176°; C3-B4-O6-H29 -4°; C10-C11-C12-C13 -75°; C2 on C3 equatorial; B4 on C3 axial; C12 on C11 axial,0.00
2,C1-C2-C3-B4 25°; C2-C3-B4-O5 49°; C3-B4-O5-H28 -9°; C3-B4-O6-H29 6°; C10-C11-C12-C13 -100°; C2 on C3 axial; B4 on C3 equatorial; C12 on C11 equatorial; hydrogen bond O6-H···O14 1.97 Å,0.44
3,C1-C2-C3-B4 -110°; C2-C3-B4-O5 107°; C3-B4-O5-H28 -176°; C3-B4-O6-H29 177°; C10-C11-C12-C13 -62°; C2 on C3 equatorial; B4 on C3 axial; C12 on C11 axial,2.50
4,C1-C2-C3-B4 86°; C2-C3-B4-O5 -102°; C3-B4-O5-H28 174°; C3-B4-O6-H29 -177°; C10-C11-C12-C13 -66°; C2 on C3 equatorial; B4 on C3 axial; C12 on C11 axial,2.96
5,C1-C2-C3-B4 83°; C2-C3-B4-O5 90°; C3-B4-O5-H28 -175°; C3-B4-O6-H29 175°; C10-C11-C12-C13 -66°; C2 on C3 equatorial; B4 on C3 axial; C12 on C11 axial,3.87

COCOC(=O)[C@@H]1C[C@@](Br)(S(=O)(=O)Nc2nnno2)CS1:

conformer,shape,ΔE (kcal/mol)
1,C1-O2-C3-O4 -72°; O2-C3-O4-C5 102°; C3-O4-C5-O6 8°; O4-C5-C7-C8 177°; C8-C9-S11-O12 46°,0.00
2,C1-O2-C3-O4 -71°; O2-C3-O4-C5 174°; C3-O4-C5-O6 3°; O4-C5-C7-C8 167°; C8-C9-S11-O12 180°,0.61
3,C1-O2-C3-O4 -70°; O2-C3-O4-C5 -88°; C3-O4-C5-O6 -2°; O4-C5-C7-C8 172°; C8-C9-S11-O12 180°,0.75
4,C1-O2-C3-O4 -70°; O2-C3-O4-C5 -87°; C3-O4-C5-O6 -2°; O4-C5-C7-C8 174°; C8-C9-S11-O12 -63°,0.96
5,C1-O2-C3-O4 70°; O2-C3-O4-C5 86°; C3-O4-C5-O6 4°; O4-C5-C7-C8 -39°; C8-C9-S11-O12 70°,2.14